**Molecules in contact (calculated, isolated molecules, best geometry found, against the relaxed molecules far apart, machine-learned potential, ±0.1 kcal/mol)**

| pair | interaction energy (kcal/mol) | closest contact |
| --- | --- | --- |
| C/C=C/CO with C#C | -3.5 | O···H 2.15 Å |
| O=c1cccc[nH]1 with [SiH4] | -3.4 | H···H 2.18 Å |